Calculated bonds broken and formed (gas phase, 298.15 K, bond dissociation enthalpies in kJ/mol, from a machine-learned potential, ±2 kJ/mol)

COC(=N)CSC + Cl → COC(=N)CCl + CS
Broken: C-S in COC(=N)CSC 283.0, Cl-H in Cl 431.1
Formed: C-Cl in COC(=N)CCl 322.4, S-H in CS 360.3
ΔH = 714.1 - 682.7 = 31.4 kJ/mol

NC(=O)c1cc(S)cc(C(=O)O)c1 + ClCl → NC(=O)c1cc(C(=O)O)cc(S)c1Cl + Cl
Broken: C-H in NC(=O)c1cc(S)cc(C(=O)O)c1 470.6, Cl-Cl in ClCl 242.0
Formed: C-Cl in NC(=O)c1cc(C(=O)O)cc(S)c1Cl 384.8, H-Cl in Cl 431.1
ΔH = 712.6 - 815.9 = -103.3 kJ/mol